## Bond dissociation enthalpy by substituent (computed, isolated molecules, 298.15 K, machine-learned potential, ±1.9 kJ/mol)

| substituent | molecule | product | bond dissociation enthalpy (kJ/mol) |
| --- | --- | --- | --- |
| tert-butyl | CC(C)(C)c1cnccc1O | CC(C)(C)c1cnc[c]c1O + [H] | 473.1 |
| isopropyl | CC(C)c1cnccc1O | CC(C)c1cnc[c]c1O + [H] | 474.2 |
| ethyl | CCc1cnccc1O | CCc1cnc[c]c1O + [H] | 474.6 |
| methyl | Cc1cnccc1O | Cc1cnc[c]c1O + [H] | 474.9 |
| amino | Nc1cnccc1O | Nc1cnc[c]c1O + [H] | 475.2 |
| H | Oc1ccncc1 | Oc1[c]cncc1 + [H] | 476.1 |
| hydroxy | Oc1ccncc1O | Oc1[c]cncc1O + [H] | 476.8 |
| vinyl | C=Cc1cnccc1O | C=Cc1cnc[c]c1O + [H] | 477.2 |
| dimethylamino | CN(C)c1cnccc1O | CN(C)c1cnc[c]c1O + [H] | 480.3 |
| trifluoromethyl | Oc1ccncc1C(F)(F)F | Oc1[c]cncc1C(F)(F)F + [H] | 480.8 |
| methylthio | CSc1cnccc1O | CSc1cnc[c]c1O + [H] | 480.9 |
| methoxy | COc1cnccc1O | COc1cnc[c]c1O + [H] | 481.3 |
| mercapto | Oc1ccncc1S | Oc1[c]cncc1S + [H] | 481.5 |
| bromo | Oc1ccncc1Br | Oc1[c]cncc1Br + [H] | 481.6 |
| cyclopropyl | Oc1ccncc1C1CC1 | Oc1[c]cncc1C1CC1 + [H] | 481.7 |
| aminomethyl | NCc1cnccc1O | NCc1cnc[c]c1O + [H] | 481.7 |
| acetoxy | CC(=O)Oc1cnccc1O | CC(=O)Oc1cnc[c]c1O + [H] | 481.7 |
| fluoro | Oc1ccncc1F | Oc1[c]cncc1F + [H] | 481.8 |
| benzyl | Oc1ccncc1Cc1ccccc1 | Oc1[c]cncc1Cc1ccccc1 + [H] | 481.9 |
| phenyl | Oc1ccncc1-c1ccccc1 | Oc1[c]cncc1-c1ccccc1 + [H] | 482.0 |
| chloro | Oc1ccncc1Cl | Oc1[c]cncc1Cl + [H] | 482.1 |
| hydroxymethyl | OCc1cnccc1O | OCc1cnc[c]c1O + [H] | 482.4 |
| acetamido | CC(=O)Nc1cnccc1O | CC(=O)Nc1cnc[c]c1O + [H] | 482.6 |
| ethynyl | C#Cc1cnccc1O | C#Cc1cnc[c]c1O + [H] | 483.5 |
| acetyl | CC(=O)c1cnccc1O | CC(=O)c1cnc[c]c1O + [H] | 483.8 |
| carbamoyl | NC(=O)c1cnccc1O | NC(=O)c1cnc[c]c1O + [H] | 484.0 |
| methoxycarbonyl | COC(=O)c1cnccc1O | COC(=O)c1cnc[c]c1O + [H] | 484.3 |
| methylsulfonyl | CS(=O)(=O)c1cnccc1O | CS(=O)(=O)c1cnc[c]c1O + [H] | 484.3 |
| formyl | O=Cc1cnccc1O | O=Cc1cnc[c]c1O + [H] | 484.6 |
| carboxy | O=C(O)c1cnccc1O | O=C(O)c1cnc[c]c1O + [H] | 484.6 |
| nitro | O=[N+]([O-])c1cnccc1O | O=[N+]([O-])c1cnc[c]c1O + [H] | 485.1 |
| cyano | N#Cc1cnccc1O | N#Cc1cnc[c]c1O + [H] | 485.7 |